# Tautomers, calculated (gas phase, 298.15 K, ±1 to 2 kJ/mol)

tautomer A	tautomer B	ΔH (A to B) (kJ/mol)	ΔG (A to B) (kJ/mol)
Oc1cnn(Cn2ccnc2)n1	O=c1cnn(Cn2ccnc2)[nH]1	45	46
O=CCCC(=O)CC(=O)O	O=C(O)CC(O)=CC=CO	58	59
O=CCCC(=O)CC(=O)O	O=C(O)C=C(O)CC=CO	25	30
O=CCCC(=O)CC(=O)O	O=CCC=C(O)CC(=O)O	39	38
O=CCCC(=O)CC(=O)O	O=C(C=C(O)O)CC=CO	48	54
CC(=O)CC(C(=O)O)C(=O)O	CC(O)=CC(C(=O)O)C(=O)O	40	43
CC(=O)CC(C(=O)O)C(=O)O	CC(O)=CC(C(=O)O)=C(O)O	66	69
CC(=O)CC(C(=O)O)C(=O)O	C=C(O)CC(C(=O)O)=C(O)O	82	87
CC(=O)CC(C(=O)O)C(=O)O	CC(=O)CC(C(=O)O)=C(O)O	36	35
CCC(C)=S	CC=C(C)S	-1	-4